Conformers of C#Cc1c(CO)cccc1S(C)(=O)=O (calculated, gas phase, atoms numbered as in the SMILES, hydrogens last, machine-learned potential, ±0.4 kJ/mol):

conformer,shape,ΔE (kJ/mol)
1,C3-C4-C5-O6 -179°; C4-C5-O6-H18 -178°; C9-C10-S11-C12 -114°,0.0
2,C3-C4-C5-O6 -171°; C4-C5-O6-H18 76°; C9-C10-S11-C12 -114°,1.3
3,C3-C4-C5-O6 -82°; C4-C5-O6-H18 167°; C9-C10-S11-C12 113°,9.1
4,C3-C4-C5-O6 -180°; C4-C5-O6-H18 180°; C9-C10-S11-C12 0°,17.8